Conformers, computed (isolated molecules, atoms numbered as in the SMILES, hydrogens last, ±0.4 kJ/mol):

COC(=O)Cc1cccc(F)c1:

conformer: shape | relative energy (kJ/mol)
1: C1-O2-C3-O4 2°; O2-C3-C5-C6 86°; C3-C5-C6-C7 78° | 0.00
2: C1-O2-C3-O4 1°; O2-C3-C5-C6 89°; C3-C5-C6-C7 69° | 0.08
3: C1-O2-C3-O4 2°; O2-C3-C5-C6 91°; C3-C5-C6-C7 -109° | 0.09
4: C1-O2-C3-O4 0°; O2-C3-C5-C6 178°; C3-C5-C6-C7 86° | 2.50
5: C1-O2-C3-O4 -180°; O2-C3-C5-C6 79°; C3-C5-C6-C7 42° | 30.62

COC(=O)Cc1ccccc1CCO:

1: C1-O2-C3-O4 4°; O2-C3-C5-C6 168°; C3-C5-C6-C7 85°; C10-C11-C12-C13 -83°; C11-C12-C13-O14 -67°; hydrogen bond O14-H···O4 2.17 Å | 0.00
2: C1-O2-C3-O4 2°; O2-C3-C5-C6 79°; C3-C5-C6-C7 79°; C10-C11-C12-C13 94°; C11-C12-C13-O14 -61° | 6.59
3: C1-O2-C3-O4 1°; O2-C3-C5-C6 -151°; C3-C5-C6-C7 -97°; C10-C11-C12-C13 88°; C11-C12-C13-O14 -61° | 7.08
4: C1-O2-C3-O4 1°; O2-C3-C5-C6 -154°; C3-C5-C6-C7 99°; C10-C11-C12-C13 92°; C11-C12-C13-O14 -62° | 7.43
5: C1-O2-C3-O4 2°; O2-C3-C5-C6 83°; C3-C5-C6-C7 -92°; C10-C11-C12-C13 -90°; C11-C12-C13-O14 180° | 10.96

COC(=O)Cc1ccnc2ccccc12:

1: C1-O2-C3-O4 -2°; O2-C3-C5-C6 -66°; C3-C5-C6-C7 109° | 0.00
2: C1-O2-C3-O4 -1°; O2-C3-C5-C6 -54°; C3-C5-C6-C7 113° | 0.16
3: C1-O2-C3-O4 -1°; O2-C3-C5-C6 137°; C3-C5-C6-C7 108° | 2.36
4: C1-O2-C3-O4 1°; O2-C3-C5-C6 99°; C3-C5-C6-C7 92° | 2.74

COC(=O)Cc1cncc(O)c1:

1: C1-O2-C3-O4 -1°; O2-C3-C5-C6 -106°; C3-C5-C6-C7 119°; C9-C10-O11-H20 -179° | 0.00
2: C1-O2-C3-O4 1°; O2-C3-C5-C6 101°; C3-C5-C6-C7 -120°; C9-C10-O11-H20 178° | 0.02
3: C1-O2-C3-O4 -2°; O2-C3-C5-C6 -95°; C3-C5-C6-C7 110°; C9-C10-O11-H20 0° | 0.42
4: C1-O2-C3-O4 -1°; O2-C3-C5-C6 138°; C3-C5-C6-C7 -123°; C9-C10-O11-H20 177° | 0.85
5: C1-O2-C3-O4 -1°; O2-C3-C5-C6 171°; C3-C5-C6-C7 69°; C9-C10-O11-H20 0° | 3.56

COC(=O)Cc1cnccc1Nc1ccnnc1:

1: C1-O2-C3-O4 -1°; O2-C3-C5-C6 -107°; C3-C5-C6-C7 108°; C10-C11-N12-C13 24°; C11-N12-C13-C14 26°; hydrogen bond N12-H···O4 1.93 Å | 0.00
2: C1-O2-C3-O4 2°; O2-C3-C5-C6 107°; C3-C5-C6-C7 -107°; C10-C11-N12-C13 -19°; C11-N12-C13-C14 151°; hydrogen bond N12-H···O4 1.94 Å | 1.36
3: C1-O2-C3-O4 2°; O2-C3-C5-C6 77°; C3-C5-C6-C7 96°; C10-C11-N12-C13 23°; C11-N12-C13-C14 27° | 9.71
4: C1-O2-C3-O4 2°; O2-C3-C5-C6 89°; C3-C5-C6-C7 -118°; C10-C11-N12-C13 28°; C11-N12-C13-C14 10°; hydrogen bond N12-H···O4 2.05 Å | 12.30
5: C1-O2-C3-O4 2°; O2-C3-C5-C6 72°; C3-C5-C6-C7 96°; C10-C11-N12-C13 20°; C11-N12-C13-C14 -150° | 12.45

COC(=O)Cc1cnccn1:

1: C1-O2-C3-O4 -1°; O2-C3-C5-C6 161°; C3-C5-C6-C7 69° | 0.00
2: C1-O2-C3-O4 1°; O2-C3-C5-C6 37°; C3-C5-C6-C7 -111° | 1.85
3: C1-O2-C3-O4 1°; O2-C3-C5-C6 95°; C3-C5-C6-C7 59° | 2.07
4: C1-O2-C3-O4 1°; O2-C3-C5-C6 52°; C3-C5-C6-C7 -96° | 2.28